**Conformers, calculated (gas phase, atoms numbered as in the SMILES, hydrogens last, ±0.1 kcal/mol)**

C[Si](C)(C)Nc1c(F)ccc(/N=N/c2cscn2)c1Cl:

conformer,shape,ΔE (kcal/mol)
1,C1-Si2-N5-C6 -72°; Si2-N5-C6-C7 10°; C10-C11-N12-N13 -3°; N12-N13-C14-C15 0°,0.00
2,C1-Si2-N5-C6 -166°; Si2-N5-C6-C7 -18°; C10-C11-N12-N13 1°; N12-N13-C14-C15 0°,0.02
3,C1-Si2-N5-C6 73°; Si2-N5-C6-C7 -12°; C10-C11-N12-N13 6°; N12-N13-C14-C15 -177°,1.14

C[Si](C)(C)Nc1cccc(N)c1:

conformer,shape,ΔE (kcal/mol)
1,C1-Si2-N5-C6 62°; Si2-N5-C6-C7 179°; C9-C10-N11-H26 -155°,0.00
2,C1-Si2-N5-C6 180°; Si2-N5-C6-C7 0°; C9-C10-N11-H26 155°,0.02

C[Si](C)(C)Nc1cccnc1:

conformer,shape,ΔE (kcal/mol)
1,C1-Si2-N5-C6 61°; Si2-N5-C6-C7 2°,0.00
2,C1-Si2-N5-C6 -60°; Si2-N5-C6-C7 177°,0.22

C[Si](C)(C)Nc1ccsn1:

conformer,shape,ΔE (kcal/mol)
1,C1-Si2-N5-C6 61°; Si2-N5-C6-C7 180°,0.00
2,C1-Si2-N5-C6 61°; Si2-N5-C6-C7 0°,1.40